# Computed bond lengths and angles (gas phase, atoms numbered as in the SMILES, hydrogens last)

## C[C@@H]1C[C@H]2C[C@@H]([Si](C)(C)C)N[C@@H]2CCN1CONc1nnon1

bond,length (Å)
C1-C2,1.526
C2-C3,1.531
C3-C4,1.523
C4-C5,1.527
C5-C6,1.550
C6-Si7,1.885
Si7-C8,1.872
Si7-C9,1.866
Si7-C10,1.869
C6-N11,1.501
N11-C12,1.462
C12-C13,1.510
C13-C14,1.524
C14-N15,1.469
N15-C16,1.436
C16-O17,1.434
O17-N18,1.401
N18-C19,1.377
C19:N20,1.383
N20:N21,1.257
N21:O22,1.374
O22:N23,1.376
N15-C2,1.477
N23:C19,1.300
C12-C4,1.528
C1-H24,1.090
C1-H25,1.090
C1-H26,1.089
C2-H27,1.100
C3-H28,1.092
C3-H29,1.093
C4-H30,1.095
C5-H31,1.090
C5-H32,1.095
C6-H33,1.094
C8-H34,1.091
C8-H35,1.091
C8-H36,1.091
C9-H37,1.090
C9-H38,1.091
C9-H39,1.091
C10-H40,1.091
C10-H41,1.091
C10-H42,1.091
N11-H43,1.013
C12-H44,1.099
C13-H45,1.095
C13-H46,1.092
C14-H47,1.097
C14-H48,1.089
C16-H49,1.094
C16-H50,1.088
N18-H51,1.018

angle,value (degrees)
C1-C2-C3,109.4
C1-C2-N15,109.7
C3-C2-N15,112.8
C2-C3-C4,114.9
C3-C4-C5,114.9
C3-C4-C12,113.0
C5-C4-C12,100.7
C4-C5-C6,104.3
C5-C6-Si7,114.8
C5-C6-N11,106.3
Si7-C6-N11,108.4
C6-Si7-C8,109.2
C6-Si7-C9,108.9
C6-Si7-C10,108.4

## C[C@@H]1C[C@H]2C[C@@H]([Si](C)(C)C)N[C@H]2CCN1CONc1nnon1

bond,length (Å)
C1-C2,1.524
C2-C3,1.533
C3-C4,1.530
C4-C5,1.536
C5-C6,1.526
C6-Si7,1.884
Si7-C8,1.870
Si7-C9,1.871
Si7-C10,1.865
C6-N11,1.471
N11-C12,1.475
C12-C13,1.521
C13-C14,1.525
C14-N15,1.464
N15-C16,1.409
C16-O17,1.462
O17-N18,1.407
N18-C19,1.376
C19:N20,1.381
N20:N21,1.257
N21:O22,1.372
O22:N23,1.376
N15-C2,1.470
N23:C19,1.300
C12-C4,1.549
C1-H24,1.088
C1-H25,1.088
C1-H26,1.092
C2-H27,1.096
C3-H28,1.094
C3-H29,1.093
C4-H30,1.093
C5-H31,1.091
C5-H32,1.090
C6-H33,1.105
C8-H34,1.091
C8-H35,1.091
C8-H36,1.091
C9-H37,1.092
C9-H38,1.091
C9-H39,1.091
C10-H40,1.091
C10-H41,1.091
C10-H42,1.092
N11-H43,1.011
C12-H44,1.097
C13-H45,1.092
C13-H46,1.093
C14-H47,1.089
C14-H48,1.096
C16-H49,1.089
C16-H50,1.086
N18-H51,1.013

angle,value (degrees)
C1-C2-C3,108.3
C1-C2-N15,111.1
C3-C2-N15,111.5
C2-C3-C4,119.7
C3-C4-C5,116.0
C3-C4-C12,117.6
C5-C4-C12,104.5
C4-C5-C6,102.4
C5-C6-Si7,116.1
C5-C6-N11,100.5
Si7-C6-N11,110.4
C6-Si7-C8,108.9
C6-Si7-C9,108.2
C6-Si7-C10,109.2

## CS(=O)(=O)CC(=O)c1cccc(C2CC2)c1

bond,length (Å)
C1-S2,1.762
S2=O3,1.434
S2=O4,1.432
S2-C5,1.786
C5-C6,1.520
C6=O7,1.216
C6-C8,1.483
C8:C9,1.394
C9:C10,1.391
C10:C11,1.388
C11:C12,1.400
C12-C13,1.482
C13-C14,1.509
C14-C15,1.496
C12:C16,1.390
C16:C8,1.397
C15-C13,1.508
C1-H17,1.086
C1-H18,1.085
C1-H19,1.088
C5-H20,1.088
C5-H21,1.088
C9-H22,1.080
C10-H23,1.081
C11-H24,1.083
C13-H25,1.081
C14-H26,1.080
C14-H27,1.079
C15-H28,1.079
C15-H29,1.080
C16-H30,1.082

angle,value (degrees)
C1-S2-O3,108.5
C1-S2-O4,108.5
C1-S2-C5,104.2
O3-S2-O4,120.0
O3-S2-C5,107.8
O4-S2-C5,106.7
S2-C5-C6,113.2
C5-C6-O7,118.3
C5-C6-C8,119.8
O7-C6-C8,122.0
C6-C8-C9,122.4
C6-C8-C16,117.6
C9-C8-C16,120.0
C8-C9-C10,119.2